# Conformers (calculated, gas phase, atoms numbered as in the SMILES, hydrogens last, machine-learned potential, ±0.004 eV)

## N#Cc1ccc([C@H]2NC(=O)[C@H]2C2CCC2)cc1

conformer: shape | energy above the lowest (eV)
1: C5-C6-C7-N8 178°; C9-C11-C12-C13 -67° | 0.000
2: C5-C6-C7-N8 -20°; C9-C11-C12-C13 178° | 0.012
3: C5-C6-C7-N8 163°; C9-C11-C12-C13 -176° | 0.039
4: C5-C6-C7-N8 175°; C9-C11-C12-C13 -71° | 0.059

## N#Cc1ccc([C@H]2NC(=O)[C@@H]2C2CCC2)cc1

1: C5-C6-C7-N8 -32°; C9-C11-C12-C13 63° | 0.000
2: C5-C6-C7-N8 157°; C9-C11-C12-C13 -42° | 0.000
3: C5-C6-C7-N8 158°; C9-C11-C12-C13 -175° | 0.025
4: C5-C6-C7-N8 149°; C9-C11-C12-C13 -159° | 0.030
5: C5-C6-C7-N8 152°; C9-C11-C12-C13 179° | 0.040

## N#Cc1ccc([C@H]2NC(=O)[C@H]2S)cc1

1: C5-C6-C7-N8 -16°; C9-C11-S12-H20 49° | 0.000
2: C5-C6-C7-N8 159°; C9-C11-S12-H20 -64° | 0.019
3: C5-C6-C7-N8 -17°; C9-C11-S12-H20 -64° | 0.019
4: C5-C6-C7-N8 -24°; C9-C11-S12-H20 173° | 0.041

## NC(=O)[C@H]1C(=O)N[C@H]1Br

1: H10-N1-C2-O3 -3°; N1-C2-C4-C5 18°; hydrogen bond N1-H···O6 2.24 Å | 0.000
2: H10-N1-C2-O3 -169°; N1-C2-C4-C5 162° | 0.195

14
NC(=O)[C@H]1C(=O)N[C@H]1Br conformer 1, 0.000 eV
N 1.463 -1.055 1.124
C 0.813 0.127 1.201
O 0.687 0.781 2.215
C 0.261 0.619 -0.120
C 0.087 -0.362 -1.290
O 0.772 -1.194 -1.819
N -1.206 0.059 -1.485
C -1.263 0.857 -0.283
Br -2.387 0.075 1.095
H 1.916 -1.402 1.950
H 1.590 -1.520 0.241
H 0.830 1.501 -0.414
H -1.955 -0.362 -2.010
H -1.607 1.876 -0.405

14
NC(=O)[C@H]1C(=O)N[C@H]1Br conformer 2, 0.195 eV
N 1.055 -0.436 2.049
C 1.078 -0.020 0.754
O 2.080 -0.004 0.077
C -0.262 0.438 0.213
C -0.166 1.300 -1.064
O 0.251 2.384 -1.338
N -0.831 0.336 -1.789
C -1.020 -0.570 -0.698
Br -0.215 -2.331 -0.931
H 0.189 -0.590 2.528
H 1.883 -0.880 2.403
H -0.896 0.877 0.982
H -1.098 0.274 -2.758
H -2.050 -0.778 -0.429

## NC(=O)[C@H]1C(=O)N[C@H]1C(=O)O

1: H12-N1-C2-O3 173°; N1-C2-C4-C5 35°; N7-C8-C9-O10 -30°; C8-C9-O11-H17 -24°; hydrogen bond N1-H···O6 2.19 Å; hydrogen bond O11-H···O3 1.72 Å | 0.000
2: H12-N1-C2-O3 169°; N1-C2-C4-C5 39°; N7-C8-C9-O10 27°; C8-C9-O11-H17 -174°; hydrogen bond N1-H···O6 2.22 Å | 0.044
3: H12-N1-C2-O3 170°; N1-C2-C4-C5 38°; N7-C8-C9-O10 -140°; C8-C9-O11-H17 175°; hydrogen bond N1-H···O6 2.23 Å | 0.089

17
NC(=O)[C@H]1C(=O)N[C@H]1C(=O)O conformer 1, 0.000 eV
N -1.903 -0.828 1.281
C -1.371 0.186 0.588
O -2.024 0.966 -0.097
C 0.115 0.344 0.768
C 0.958 -0.931 0.939
O 0.847 -1.918 1.621
N 1.841 -0.522 -0.014
C 1.055 0.636 -0.439
C 0.595 0.518 -1.888
O 1.275 -0.088 -2.673
O -0.491 1.188 -2.245
H -1.300 -1.494 1.742
H -2.892 -0.990 1.218
H 0.276 1.044 1.587
H 2.489 -1.057 -0.572
H 1.591 1.582 -0.352
H -1.062 1.365 -1.464

17
NC(=O)[C@H]1C(=O)N[C@H]1C(=O)O conformer 2, 0.044 eV
N -0.542 0.857 -2.255
C 0.243 0.074 -1.485
O 0.663 -1.020 -1.807
C 0.624 0.711 -0.164
C -0.458 1.537 0.547
O -1.183 2.438 0.218
N -0.311 0.811 1.695
C 0.603 -0.174 1.118
C -0.031 -1.531 0.906
O -1.207 -1.702 0.732
O 0.881 -2.508 0.957
H -0.988 1.668 -1.858
H -0.870 0.481 -3.126
H 1.560 1.253 -0.288
H -0.965 0.699 2.454
H 1.552 -0.268 1.636
H 0.429 -3.327 0.720

17
NC(=O)[C@H]1C(=O)N[C@H]1C(=O)O conformer 3, 0.089 eV
N 1.074 -0.554 -2.095
C 0.218 -0.979 -1.140
O -0.802 -1.603 -1.350
C 0.681 -0.661 0.266
C 1.374 0.689 0.496
O 2.287 1.272 -0.028
N 0.512 0.997 1.509
C -0.359 -0.165 1.312
C -1.733 0.141 0.759
O -2.740 -0.393 1.129
O -1.687 1.102 -0.182
H 1.813 0.089 -1.861
H 0.824 -0.706 -3.055
H 1.270 -1.498 0.638
H 0.328 1.883 1.951
H -0.479 -0.793 2.189
H -2.581 1.179 -0.539

## NC(=O)[C@H]1C(=O)N[C@H]1CO

1: H11-N1-C2-O3 2°; N1-C2-C4-C5 36°; N7-C8-C9-O10 178°; C8-C9-O10-H18 -69°; hydrogen bond N1-H···O6 2.19 Å; hydrogen bond O10-H···O3 1.90 Å | 0.000
2: H11-N1-C2-O3 166°; N1-C2-C4-C5 44°; N7-C8-C9-O10 54°; C8-C9-O10-H18 87°; hydrogen bond N1-H···O6 2.19 Å; hydrogen bond O10-H···O3 2.08 Å | 0.080
3: H11-N1-C2-O3 174°; N1-C2-C4-C5 34°; N7-C8-C9-O10 -64°; C8-C9-O10-H18 -179°; hydrogen bond N1-H···O6 2.19 Å | 0.141

18
NC(=O)[C@H]1C(=O)N[C@H]1CO conformer 1, 0.000 eV
N -0.327 0.139 -2.470
C 0.426 -0.263 -1.430
O 1.057 -1.310 -1.417
C 0.465 0.731 -0.292
C -0.831 1.512 -0.021
O -1.573 2.178 -0.702
N -0.837 1.122 1.279
C 0.342 0.245 1.181
C 0.044 -1.225 1.407
O 1.201 -2.006 1.265
H -0.396 -0.462 -3.271
H -0.908 0.959 -2.390
H 1.310 1.400 -0.449
H -1.494 1.302 2.020
H 1.170 0.558 1.813
H -0.756 -1.544 0.728
H -0.315 -1.360 2.428
H 1.422 -1.978 0.322

18
NC(=O)[C@H]1C(=O)N[C@H]1CO conformer 2, 0.080 eV
N 1.746 -1.326 -1.229
C 1.112 -0.151 -1.045
O 1.666 0.937 -1.088
C -0.375 -0.312 -0.833
C -0.788 -1.443 0.123
O -0.512 -2.614 0.208
N -1.556 -0.594 0.853
C -1.156 0.624 0.129
C -0.388 1.638 0.956
O 0.742 1.095 1.597
H 1.281 -2.184 -0.971
H 2.744 -1.310 -1.332
H -0.851 -0.412 -1.808
H -1.955 -0.719 1.769
H -2.003 1.120 -0.346
H -1.053 2.012 1.737
H -0.119 2.477 0.311
H 1.467 1.162 0.968

18
NC(=O)[C@H]1C(=O)N[C@H]1CO conformer 3, 0.141 eV
N 0.508 -1.275 2.232
C 0.172 -0.082 1.695
O -0.643 0.683 2.176
C 0.945 0.252 0.438
C 1.316 -0.917 -0.490
O 1.859 -1.984 -0.328
N 0.741 -0.301 -1.555
C 0.185 0.823 -0.787
C -1.320 0.812 -0.729
O -1.755 0.983 -2.073
H 1.118 -1.903 1.734
H 0.050 -1.567 3.076
H 1.815 0.846 0.714
H 0.518 -0.634 -2.478
H 0.542 1.789 -1.139
H -1.671 1.613 -0.079
H -1.669 -0.142 -0.324
H -2.712 1.003 -2.083